Bond dissociation enthalpies, calculated (isolated molecules, 298.15 K, machine-learned potential, ±2 kJ/mol)

**Cc1cnc(N(C)C)nc1**

{"bond": "C-C", "radicals_formed": "methyl radical ([CH3]) + CN(C)c1nc[c]cn1", "bond_dissociation_enthalpy_kj_per_mol": 443}
{"bond": "C-H", "radicals_formed": "Cc1[c]nc(N(C)C)nc1 + hydrogen atom ([H])", "bond_dissociation_enthalpy_kj_per_mol": 440}
{"bond": "C-N", "radicals_formed": "Cc1cn[c]nc1 + C[N]C", "bond_dissociation_enthalpy_kj_per_mol": 428}
{"bond": "C-H", "radicals_formed": "[CH2]N(C)c1ncc(C)cn1 + hydrogen atom ([H])", "bond_dissociation_enthalpy_kj_per_mol": 381}
{"bond": "C-H", "radicals_formed": "[CH2]c1cnc(N(C)C)nc1 + hydrogen atom ([H])", "bond_dissociation_enthalpy_kj_per_mol": 373}
{"bond": "C-N", "radicals_formed": "C[N]c1ncc(C)cn1 + methyl radical ([CH3])", "bond_dissociation_enthalpy_kj_per_mol": 341}

**CN(C)N1CC(C(C)(C)C)CC1=O**

{"bond": "C-H", "radicals_formed": "[CH2]C(C)(C)C1CC(=O)N(N(C)C)C1 + hydrogen atom ([H])", "bond_dissociation_enthalpy_kj_per_mol": 427}
{"bond": "C-H", "radicals_formed": "CN(C)N1C[C](C(C)(C)C)CC1=O + hydrogen atom ([H])", "bond_dissociation_enthalpy_kj_per_mol": 401}
{"bond": "C-H", "radicals_formed": "[CH2]N(C)N1CC(C(C)(C)C)CC1=O + hydrogen atom ([H])", "bond_dissociation_enthalpy_kj_per_mol": 400}
{"bond": "C-H", "radicals_formed": "CN(C)N1CC(C(C)(C)C)[CH]C1=O + hydrogen atom ([H])", "bond_dissociation_enthalpy_kj_per_mol": 395}
{"bond": "C-H", "radicals_formed": "CN(C)N1[CH]C(C(C)(C)C)CC1=O + hydrogen atom ([H])", "bond_dissociation_enthalpy_kj_per_mol": 386}
{"bond": "C-C", "radicals_formed": "C[C](C)C1CC(=O)N(N(C)C)C1 + methyl radical ([CH3])", "bond_dissociation_enthalpy_kj_per_mol": 363}
{"bond": "C-C", "radicals_formed": "CN(C)N1C[CH]CC1=O + tert-butyl radical (C[C](C)C)", "bond_dissociation_enthalpy_kj_per_mol": 352}
{"bond": "N-N", "radicals_formed": "C[N]C + CC(C)(C)C1C[N]C(=O)C1", "bond_dissociation_enthalpy_kj_per_mol": 291}
{"bond": "C-N", "radicals_formed": "methyl radical ([CH3]) + C[N]N1CC(C(C)(C)C)CC1=O", "bond_dissociation_enthalpy_kj_per_mol": 281}

**NCc1cnnc(S)c1**

{"bond": "C-H", "radicals_formed": "NCc1[c]c(S)nnc1 + hydrogen atom ([H])", "bond_dissociation_enthalpy_kj_per_mol": 468}
{"bond": "C-H", "radicals_formed": "NCc1[c]nnc(S)c1 + hydrogen atom ([H])", "bond_dissociation_enthalpy_kj_per_mol": 454}
{"bond": "N-H", "radicals_formed": "[NH]Cc1cnnc(S)c1 + hydrogen atom ([H])", "bond_dissociation_enthalpy_kj_per_mol": 419}
{"bond": "C-C", "radicals_formed": "[CH2]N + Sc1c[c]cnn1", "bond_dissociation_enthalpy_kj_per_mol": 400}
{"bond": "S-H", "radicals_formed": "NCc1cnnc([S])c1 + hydrogen atom ([H])", "bond_dissociation_enthalpy_kj_per_mol": 366}
{"bond": "C-S", "radicals_formed": "NCc1c[c]nnc1 + sulfanyl radical ([SH])", "bond_dissociation_enthalpy_kj_per_mol": 360}
{"bond": "C-H", "radicals_formed": "N[CH]c1cnnc(S)c1 + hydrogen atom ([H])", "bond_dissociation_enthalpy_kj_per_mol": 327}
{"bond": "C-N", "radicals_formed": "amino radical ([NH2]) + [CH2]c1cnnc(S)c1", "bond_dissociation_enthalpy_kj_per_mol": 311}

**CS(=O)(=O)C1CCN(C(F)(F)F)CC1**

{"bond": "C-F", "radicals_formed": "CS(=O)(=O)C1CCN([C](F)F)CC1 + fluorine atom ([F])", "bond_dissociation_enthalpy_kj_per_mol": 524}
{"bond": "C-H", "radicals_formed": "[CH2]S(=O)(=O)C1CCN(C(F)(F)F)CC1 + hydrogen atom ([H])", "bond_dissociation_enthalpy_kj_per_mol": 437}
{"bond": "C-H", "radicals_formed": "CS(=O)(=O)C1[CH]CN(C(F)(F)F)CC1 + hydrogen atom ([H])", "bond_dissociation_enthalpy_kj_per_mol": 417}
{"bond": "C-H", "radicals_formed": "CS(=O)(=O)[C]1CCN(C(F)(F)F)CC1 + hydrogen atom ([H])", "bond_dissociation_enthalpy_kj_per_mol": 408}
{"bond": "C-N", "radicals_formed": "CS(=O)(=O)C1CC[N]CC1 + F[C](F)F", "bond_dissociation_enthalpy_kj_per_mol": 407}
{"bond": "C-H", "radicals_formed": "CS(=O)(=O)C1C[CH]N(C(F)(F)F)CC1 + hydrogen atom ([H])", "bond_dissociation_enthalpy_kj_per_mol": 400}
{"bond": "C-S", "radicals_formed": "methyl radical ([CH3]) + O=[S](=O)C1CCN(C(F)(F)F)CC1", "bond_dissociation_enthalpy_kj_per_mol": 299}
{"bond": "C-S", "radicals_formed": "C[S](=O)=O + FC(F)(F)N1CC[CH]CC1", "bond_dissociation_enthalpy_kj_per_mol": 298}